**Computed conformers of CC(=O)Nc1ccnc(NNCN)c1C#N (isolated molecules, atoms numbered as in the SMILES, hydrogens last, from a machine-learned potential, ±0.4 kJ/mol)**

{"conformer": "1", "shape": "C1-C2-N4-C5 177°; C2-N4-C5-C6 -1°; N8-C9-N10-N11 12°; C9-N10-N11-C12 -91°; N10-N11-C12-N13 -73°", "delta_e_kj_per_mol": 0.00}
{"conformer": "2", "shape": "C1-C2-N4-C5 178°; C2-N4-C5-C6 -1°; N8-C9-N10-N11 11°; C9-N10-N11-C12 -90°; N10-N11-C12-N13 175°", "delta_e_kj_per_mol": 2.78}
{"conformer": "3", "shape": "C1-C2-N4-C5 -178°; C2-N4-C5-C6 1°; N8-C9-N10-N11 -12°; C9-N10-N11-C12 90°; N10-N11-C12-N13 -176°", "delta_e_kj_per_mol": 3.08}
{"conformer": "4", "shape": "C1-C2-N4-C5 -176°; C2-N4-C5-C6 1°; N8-C9-N10-N11 -151°; C9-N10-N11-C12 99°; N10-N11-C12-N13 52°", "delta_e_kj_per_mol": 4.50}
{"conformer": "5", "shape": "C1-C2-N4-C5 -177°; C2-N4-C5-C6 -1°; N8-C9-N10-N11 15°; C9-N10-N11-C12 -121°; N10-N11-C12-N13 63°; hydrogen bond N11-H···N8 2.12 Å", "delta_e_kj_per_mol": 12.74}